# Computed bonds broken and formed (gas phase, 298.15 K, bond dissociation enthalpies in kcal/mol, ±0.5 kcal/mol)

NC(S)C(=O)OCO + OO (hydrogen peroxide) -> NC(S)C(=O)O + OCOO: ΔH -3.6 kcal/mol
  broken: C-O in NC(S)C(=O)OCO 99.6, O-O in OO (hydrogen peroxide) 50.1
  formed: C-O in NC(S)C(=O)O 109.8, O-O in OCOO 43.5

NCC(N)C(=O)OCO + CCl (chloromethane) -> CCN (ethylamine) + NC(Cl)C(=O)OCO: ΔH -0.9 kcal/mol
  broken: C-C in NCC(N)C(=O)OCO 63.7, C-Cl in CCl (chloromethane) 83.6
  formed: C-C in CCN (ethylamine) 82.5, C-Cl in NC(Cl)C(=O)OCO 65.7

NCCOC(=O)C(N)F + F (hydrogen fluoride) -> FF (fluorine) + NCCOC(=O)CN: ΔH 115.2 kcal/mol
  broken: F-C in NCCOC(=O)C(N)F 98.2, F-H in F (hydrogen fluoride) 136.3
  formed: F-F in FF (fluorine) 38.3, C-H in NCCOC(=O)CN 81.0